Computed conformers of C#C[C@@H]1C[C@@H](N)[C@@H](Cl)C[C@@H]1OC (isolated molecules, atoms numbered as in the SMILES, hydrogens last, machine-learned potential, ±0.1 kcal/mol):

conformer,shape,relative energy (kcal/mol)
1,C4-C5-N6-H18 -62°; C9-C10-O11-C12 87°; C2 on C3 equatorial; N6 on C5 axial; Cl8 on C7 equatorial; O11 on C10 axial,0.00
2,C4-C5-N6-H18 -175°; C9-C10-O11-C12 78°; C2 on C3 axial; N6 on C5 equatorial; Cl8 on C7 axial; O11 on C10 equatorial,1.03
3,C4-C5-N6-H18 -179°; C9-C10-O11-C12 132°; C2 on C3 equatorial; N6 on C5 axial; Cl8 on C7 equatorial; O11 on C10 axial,1.81
4,C4-C5-N6-H18 -64°; C9-C10-O11-C12 173°; C2 on C3 axial; N6 on C5 equatorial; Cl8 on C7 axial; O11 on C10 equatorial,2.60
5,C4-C5-N6-H18 60°; C9-C10-O11-C12 -39°; C2 on C3 axial; N6 on C5 equatorial; Cl8 on C7 axial; O11 on C10 equatorial,3.53